Bond strengths (calculated, gas phase, 298.15 K, ±1.9 kJ/mol)

N#CCOC=O:

bond	radicals formed	bond dissociation enthalpy (kJ/mol)
C-O	[CH2]C#N + [O]C=O	327
C-H	N#C[CH]OC=O + [H]	380
C-O	N#CC[O] + [CH]=O	416
C-H	N#CCO[C]=O + [H]	421
C-C	[C]#N + [CH2]OC=O	476

COCC(N)CN(C)C:

bond	radicals formed	bond dissociation enthalpy (kJ/mol)
C-C	COC[CH]N + [CH2]N(C)C	313
C-N	C[N]CC(N)COC + [CH3]	325
C-C	[CH2]OC + CN(C)C[CH]N	329
C-N	[CH2]C(N)COC + C[N]C	334
C-O	[CH3] + CN(C)CC(N)C[O]	349
C-O	C[O] + [CH2]C(N)CN(C)C	361
C-N	COC[CH]CN(C)C + [NH2]	367
C-H	COC[C](N)CN(C)C + [H]	376
C-H	[CH2]N(C)CC(N)COC + [H]	387
C-H	COCC(N)[CH]N(C)C + [H]	388
C-H	CO[CH]C(N)CN(C)C + [H]	400
C-H	[CH2]OCC(N)CN(C)C + [H]	403
N-H	COCC([NH])CN(C)C + [H]	423

O=Cc1cc[nH]n1:

bond	radicals formed	bond dissociation enthalpy (kJ/mol)
C-H	O=[C]c1cc[nH]n1 + [H]	386
C-C	[CH]=O + [c]1cc[nH]n1	436
N-H	O=CC1=N[N]C=C1 + [H]	467
C-H	O=Cc1c[c][nH]n1 + [H]	502
C-H	O=Cc1[c]c[nH]n1 + [H]	511

C=Cc1cc(N)no1:

bond	radicals formed	bond dissociation enthalpy (kJ/mol)
N-H	C=Cc1cc([NH])no1 + [H]	394
C-H	C=[C]c1cc(N)no1 + [H]	444
C-N	C=Cc1c[c]no1 + [NH2]	460
C-H	[CH]=Cc1cc(N)no1 + [H]	471
C-H	C=Cc1[c]c(N)no1 + [H]	507
C-C	[CH]=C + Nc1c[c]on1	518

C#CC1CCCC(S)N1:

bond	radicals formed	bond dissociation enthalpy (kJ/mol)
C-S	C#CC1CCC[CH]N1 + [SH]	293
C-H	C#C[C]1CCCC(S)N1 + [H]	345
S-H	C#CC1CCCC([S])N1 + [H]	368
C-H	C#CC1CCC[C](S)N1 + [H]	375
N-H	C#CC1CCCC(S)[N]1 + [H]	411
C-H	C#CC1CC[CH]C(S)N1 + [H]	416
C-H	C#CC1C[CH]CC(S)N1 + [H]	416
C-H	C#CC1[CH]CCC(S)N1 + [H]	424
C-C	[C]#C + SC1CCC[CH]N1	491
C-H	[C]#CC1CCCC(S)N1 + [H]	554

CC(Cl)CF:

bond	radicals formed	bond dissociation enthalpy (kJ/mol)
C-Cl	C[CH]CF + [Cl]	355
C-C	C[CH]Cl + [CH2]F	375
C-C	[CH3] + FC[CH]Cl	376
C-H	C[C](Cl)CF + [H]	405
C-H	CC(Cl)[CH]F + [H]	416
C-H	[CH2]C(Cl)CF + [H]	431
C-F	[CH2]C(C)Cl + [F]	468